# Electron affinities of radicals (computed, isolated molecules, 298.15 K, machine-learned potential, ±2 kJ/mol)

| radical | anion | electron affinity (kJ/mol) |
| --- | --- | --- |
| [CH2]C(=O)Nc1c[nH]c(C(C)C)n1 | [CH2-]C(=O)Nc1c[nH]c(C(C)C)n1 | 155 |
| CC(=O)[N]c1c[nH]c(C(C)C)n1 | CC(=O)[N-]c1c[nH]c(C(C)C)n1 | 221 |
| FC(F)(F)C1CCC([S])C1 | FC(F)(F)C1CCC([S-])C1 | 237 |
| CC(=O)NC1=C[N]C(C(C)C)=N1 | CC(=O)Nc1c[n-]c(C(C)C)n1 | 241 |